## Calculated geometry and vibrations (gas phase, Å, at the energy minimum)

### Clc1ccc(CO[SiH2]c2cccs2)cc1, C11H11ClOSSi

Harmonic vibrations (cm^-1): 25, 35, 61, 64, 77, 129, 152, 181, 217, 253, 298, 349, 363, 408, 412, 446, 489, 536, 578, 603, 640, 663, 675, 723, 732, 764, 767, 794, 822, 839, 850, 853, 870, 910, 922, 950, 960, 982, 1010, 1029, 1036, 1080, 1107, 1118, 1119, 1126, 1195, 1240, 1245, 1272, 1316, 1339, 1360, 1401, 1440, 1445, 1515, 1531, 1538, 1623, 1647, 2229, 2286, 3031, 3093, 3177, 3187, 3201, 3211, 3212, 3221, 3250
Zero-point energy: 497.8 kJ/mol
Entropy at 298.15 K (vibrations below 60 cm^-1 counted as 60): 509.5 J/(mol K)
Rotational constants (GHz): 0.616, 0.393, 0.283

26
Clc1ccc(CO[SiH2]c2cccs2)cc1 C11H11ClOSSi
Cl 2.52 0.86 -2.95
Si -1.65 -0.05 2.05
C -0.75 1.81 0.03
C -0.95 2.26 -1.30
O -1.17 -1.62 1.94
H 0.75 -1.77 2.68
C -2.01 1.62 -1.90
H 0.18 -3.10 1.67
H -2.39 1.77 -2.89
H -0.54 -2.22 -0.81
H 3.29 0.85 -0.22
C -1.65 0.85 0.44
C 0.82 -0.88 -1.78
S -2.74 0.50 -0.84
H 0.04 2.18 0.68
H -3.02 -0.13 2.60
C 0.84 -1.36 0.59
H 2.34 -0.34 1.73
H 0.40 -1.01 -2.77
C 0.19 -2.02 1.78
H -0.74 0.69 2.95
C 1.89 -0.01 -1.60
C 2.46 0.18 -0.34
C 0.31 -1.56 -0.69
H -0.34 3.00 -1.79
C 1.92 -0.50 0.75

### FC(F)(F)OCO[SiH2]C1CC1, C5H9F3O2Si

Harmonic vibrations (cm^-1): 22, 34, 48, 72, 108, 142, 198, 239, 278, 306, 383, 443, 533, 597, 611, 651, 686, 700, 763, 779, 808, 835, 852, 870, 915, 935, 961, 1039, 1057, 1068, 1090, 1132, 1146, 1192, 1203, 1209, 1218, 1270, 1308, 1326, 1342, 1465, 1482, 1515, 1539, 2217, 2279, 3076, 3138, 3143, 3144, 3161, 3225, 3239
Zero-point energy: 376.8 kJ/mol
Entropy at 298.15 K (vibrations below 60 cm^-1 counted as 60): 457.5 J/(mol K)
Rotational constants (GHz): 1.503, 0.679, 0.535

20
FC(F)(F)OCO[SiH2]C1CC1 C5H9F3O2Si
C -1.30 2.06 -1.31
H -1.68 -1.02 -1.29
O 0.24 -1.15 1.49
H -1.08 3.07 -1.63
F 2.12 -1.48 2.64
H -2.19 1.63 -1.75
Si -0.28 -0.60 -1.55
H 1.30 -2.79 0.80
C -0.12 1.15 -1.05
H 0.07 -0.80 -2.97
C 0.47 -2.16 0.50
C 1.34 -0.58 2.03
O 0.73 -1.64 -0.74
F 0.95 0.30 2.92
H 0.85 1.61 -1.16
C -0.96 1.68 0.09
H -0.51 2.42 0.73
H -0.47 -2.72 0.51
H -1.61 0.98 0.60
F 2.11 0.03 1.13

### FC(F)(F)OCO[SiH2]c1ccncc1, C7H8F3NO2Si

Harmonic vibrations (cm^-1): 18, 22, 25, 50, 69, 133, 153, 192, 264, 300, 368, 375, 401, 443, 504, 534, 606, 633, 657, 677, 690, 706, 753, 764, 773, 812, 855, 901, 904, 972, 988, 1005, 1007, 1057, 1098, 1104, 1143, 1157, 1192, 1214, 1237, 1246, 1267, 1311, 1340, 1350, 1433, 1464, 1522, 1540, 1577, 1632, 2272, 2292, 3081, 3148, 3168, 3170, 3184, 3188
Zero-point energy: 394.4 kJ/mol
Entropy at 298.15 K (vibrations below 60 cm^-1 counted as 60): 489.2 J/(mol K)
Rotational constants (GHz): 1.282, 0.312, 0.283

22
FC(F)(F)OCO[SiH2]c1ccncc1 C7H8F3NO2Si
F -0.92 3.71 1.36
H 1.53 -1.65 2.06
H -1.96 -0.02 0.12
C 0.29 3.21 1.13
C 1.36 1.47 -0.04
H -0.08 -3.73 -2.42
F 1.04 4.17 0.60
O 1.71 0.53 0.90
H -3.09 -1.00 -1.85
O 0.15 2.16 0.31
C -1.50 -0.84 -0.41
Si 0.67 -0.64 1.44
H 2.17 2.19 -0.14
H -0.28 -0.07 2.41
H 1.13 1.02 -1.00
F 0.84 2.89 2.30
H 1.19 -2.89 -0.48
N -1.64 -2.41 -2.22
C 0.25 -2.43 -0.74
C -0.27 -1.36 0.00
C -0.47 -2.91 -1.83
C -2.14 -1.39 -1.51

### FC(F)(F)OCO[SiH3], C2H5F3O2Si

Harmonic vibrations (cm^-1): 28, 41, 100, 144, 179, 274, 376, 443, 533, 607, 650, 678, 729, 752, 773, 857, 961, 979, 983, 1063, 1146, 1196, 1214, 1269, 1314, 1344, 1464, 1541, 2250, 2280, 2300, 3076, 3144
Zero-point energy: 207.5 kJ/mol
Entropy at 298.15 K (vibrations below 60 cm^-1 counted as 60): 393.5 J/(mol K)
Rotational constants (GHz): 3.579, 0.968, 0.910

13
FC(F)(F)OCO[SiH3] C2H5F3O2Si
F -1.69 0.99 2.11
H -0.29 -0.93 1.66
C -0.28 -0.88 0.57
C -1.18 1.27 0.91
F -1.95 2.16 0.32
H 1.21 0.82 -1.92
H 0.65 -1.50 -2.24
H -0.72 -1.78 0.14
O -1.13 0.18 0.12
Si 1.45 -0.55 -1.44
O 1.03 -0.72 0.15
F 0.02 1.82 1.11
H 2.88 -0.87 -1.50

### FC(F)(F)O[SiH2]OCBr, C2H4BrF3O2Si

Harmonic vibrations (cm^-1): 22, 25, 44, 100, 138, 159, 307, 335, 410, 455, 540, 615, 626, 636, 723, 762, 784, 804, 922, 951, 971, 1029, 1163, 1205, 1254, 1277, 1333, 1342, 1521, 2320, 2359, 3105, 3190
Zero-point energy: 188.0 kJ/mol
Entropy at 298.15 K (vibrations below 60 cm^-1 counted as 60): 431.9 J/(mol K)
Rotational constants (GHz): 1.750, 0.478, 0.428

13
FC(F)(F)O[SiH2]OCBr C2H4BrF3O2Si
H 0.22 -2.39 -1.90
C -0.12 -1.66 -1.18
F -0.21 3.00 -0.57
F -1.38 1.21 -0.28
Br -1.64 -2.49 -0.27
H -0.11 -0.52 1.89
C -0.38 1.95 0.22
F -0.79 2.40 1.41
H 2.30 -0.33 1.43
O 0.76 1.26 0.31
H -0.53 -0.77 -1.66
Si 0.95 -0.28 0.91
O 0.92 -1.36 -0.31

### FC(F)(F)O[SiH2]OCc1ccc(Cl)cc1, C8H8ClF3O2Si

Harmonic vibrations (cm^-1): 20, 27, 31, 39, 60, 92, 138, 182, 205, 256, 297, 348, 363, 409, 413, 440, 456, 532, 536, 624, 638, 641, 669, 717, 731, 770, 799, 806, 829, 841, 858, 931, 962, 971, 983, 1010, 1031, 1037, 1120, 1120, 1125, 1196, 1215, 1240, 1242, 1281, 1315, 1325, 1341, 1405, 1441, 1518, 1533, 1625, 1650, 2299, 2331, 3030, 3098, 3178, 3186, 3214, 3214
Zero-point energy: 400.4 kJ/mol
Entropy at 298.15 K (vibrations below 60 cm^-1 counted as 60): 514.6 J/(mol K)
Rotational constants (GHz): 0.735, 0.336, 0.265

23
FC(F)(F)O[SiH2]OCc1ccc(Cl)cc1 C8H8ClF3O2Si
H -1.60 2.21 -1.20
F 2.52 -0.23 -0.94
O 0.80 -1.48 -1.60
O -0.20 1.03 -2.05
C 0.09 1.47 0.91
H -2.35 -0.82 0.39
H -0.87 -1.09 -3.31
C -1.56 -0.27 0.89
Si 0.26 -0.37 -2.72
H -2.15 0.56 -1.50
C -0.93 0.78 0.25
C -0.17 0.05 2.81
H -1.68 -1.47 2.68
H 1.27 1.62 2.70
H 1.34 -0.05 -3.66
H 0.60 2.28 0.40
C -1.31 1.17 -1.16
F 1.64 -1.66 0.42
F 2.79 -2.34 -1.26
C -1.19 -0.65 2.18
C 0.48 1.10 2.19
Cl 0.31 -0.42 4.41
C 1.91 -1.43 -0.86